Conformers (computed, isolated molecules, atoms numbered as in the SMILES, hydrogens last, ±0.1 kcal/mol)

**CC(C)(CC(F)F)O[C@]12CCC[C@H]1CC[C@H](NN)C2**

conformer,shape,relative energy (kcal/mol)
1,C1-C2-C4-C5 -71°; C2-C4-C5-F6 153°; C1-C2-O8-C9 -29°; C2-O8-C9-C10 -55°; C15-C16-N17-N18 161°,0.00
2,C1-C2-C4-C5 -69°; C2-C4-C5-F6 141°; C1-C2-O8-C9 -40°; C2-O8-C9-C10 -49°; C15-C16-N17-N18 170°,0.99
3,C1-C2-C4-C5 -61°; C2-C4-C5-F6 164°; C1-C2-O8-C9 -40°; C2-O8-C9-C10 -168°; C15-C16-N17-N18 -70°,1.63
4,C1-C2-C4-C5 -174°; C2-C4-C5-F6 164°; C1-C2-O8-C9 51°; C2-O8-C9-C10 48°; C15-C16-N17-N18 58°,2.15
5,C1-C2-C4-C5 -177°; C2-C4-C5-F6 -160°; C1-C2-O8-C9 41°; C2-O8-C9-C10 -84°; C15-C16-N17-N18 176°,2.29

**CC(C)(CC(F)F)O[C@]12CCC[C@H]1CC[C@@H](NN)C2**

conformer,shape,relative energy (kcal/mol)
1,C1-C2-C4-C5 169°; C2-C4-C5-F6 68°; C1-C2-O8-C9 77°; C2-O8-C9-C10 -50°; C15-C16-N17-N18 -71°; O8 on C9 axial; C10 on C9 equatorial; C12 on C13 axial; N17 on C16 equatorial,0.00
2,C1-C2-C4-C5 176°; C2-C4-C5-F6 77°; C1-C2-O8-C9 54°; C2-O8-C9-C10 32°; C15-C16-N17-N18 56°; O8 on C9 axial; C10 on C9 equatorial; C12 on C13 axial; N17 on C16 equatorial,1.90
3,C1-C2-C4-C5 -71°; C2-C4-C5-F6 68°; C1-C2-O8-C9 79°; C2-O8-C9-C10 -49°; C15-C16-N17-N18 57°; O8 on C9 axial; C10 on C9 equatorial; C12 on C13 axial; N17 on C16 equatorial,2.89
4,C1-C2-C4-C5 -68°; C2-C4-C5-F6 78°; C1-C2-O8-C9 -158°; C2-O8-C9-C10 -52°; C15-C16-N17-N18 -64°,4.48
5,C1-C2-C4-C5 -56°; C2-C4-C5-F6 -54°; C1-C2-O8-C9 49°; C2-O8-C9-C10 36°; C15-C16-N17-N18 -71°; O8 on C9 axial; C10 on C9 equatorial; C12 on C13 axial; N17 on C16 equatorial,4.74

**CC(C)(CC(F)F)O[C@]12CCC[C@@H]1CC[C@H](NN)C2**

conformer,shape,relative energy (kcal/mol)
1,C1-C2-C4-C5 161°; C2-C4-C5-F6 -81°; C1-C2-O8-C9 81°; C2-O8-C9-C10 -43°; C15-C16-N17-N18 62°; O8 on C9 axial; C10 on C9 equatorial; C12 on C13 equatorial; N17 on C16 axial; hydrogen bond N17-H···O8 2.16 Å,0.00
2,C1-C2-C4-C5 -166°; C2-C4-C5-F6 78°; C1-C2-O8-C9 -40°; C2-O8-C9-C10 -51°; C15-C16-N17-N18 61°; O8 on C9 axial; C10 on C9 equatorial; C12 on C13 equatorial; N17 on C16 axial; hydrogen bond N17-H···O8 2.16 Å,1.15
3,C1-C2-C4-C5 -71°; C2-C4-C5-F6 -175°; C1-C2-O8-C9 -56°; C2-O8-C9-C10 -53°; C15-C16-N17-N18 58°; O8 on C9 axial; C10 on C9 equatorial; C12 on C13 equatorial; N17 on C16 axial; hydrogen bond N17-H···O8 2.28 Å,2.26
4,C1-C2-C4-C5 -45°; C2-C4-C5-F6 73°; C1-C2-O8-C9 -154°; C2-O8-C9-C10 -55°; C15-C16-N17-N18 61°; O8 on C9 axial; C10 on C9 equatorial; C12 on C13 equatorial; N17 on C16 axial; hydrogen bond N17-H···O8 2.17 Å,2.66
5,C1-C2-C4-C5 -70°; C2-C4-C5-F6 69°; C1-C2-O8-C9 -155°; C2-O8-C9-C10 -55°; C15-C16-N17-N18 165°; O8 on C9 axial; C10 on C9 equatorial; C12 on C13 equatorial; N17 on C16 axial,3.63

**CC(C)(CC(F)F)Sc1cccc(C(=O)O)n1**

conformer,shape,relative energy (kcal/mol)
1,C1-C2-C4-C5 -161°; C2-C4-C5-F6 -180°; C1-C2-S8-C9 62°; C2-S8-C9-C10 -167°; C12-C13-C14-O15 -1°,0.00
2,C1-C2-C4-C5 174°; C2-C4-C5-F6 168°; C1-C2-S8-C9 -75°; C2-S8-C9-C10 -108°; C12-C13-C14-O15 3°; hydrogen bond O16-H···N17 1.98 Å,1.09
3,C1-C2-C4-C5 -74°; C2-C4-C5-F6 65°; C1-C2-S8-C9 163°; C2-S8-C9-C10 -120°; C12-C13-C14-O15 4°; hydrogen bond O16-H···N17 2.01 Å,1.40
4,C1-C2-C4-C5 -171°; C2-C4-C5-F6 -154°; C1-C2-S8-C9 68°; C2-S8-C9-C10 173°; C12-C13-C14-O15 2°,1.50
5,C1-C2-C4-C5 78°; C2-C4-C5-F6 -63°; C1-C2-S8-C9 -46°; C2-S8-C9-C10 119°; C12-C13-C14-O15 -4°; hydrogen bond O16-H···N17 1.99 Å,1.59

**CC(C)(CC(N)=O)[C@H]1Cc2nc[nH]c2[C@H](Cl)C1**

conformer,shape,relative energy (kcal/mol)
1,C1-C2-C4-C5 -62°; C2-C4-C5-N6 -112°; C4-C5-N6-H26 171°; C1-C2-C8-C9 -79°,0.00
2,C1-C2-C4-C5 49°; C2-C4-C5-N6 -112°; C4-C5-N6-H26 5°; C1-C2-C8-C9 167°,0.10
3,C1-C2-C4-C5 -47°; C2-C4-C5-N6 114°; C4-C5-N6-H26 179°; C1-C2-C8-C9 54°,0.15
4,C1-C2-C4-C5 172°; C2-C4-C5-N6 -152°; C4-C5-N6-H26 -178°; C1-C2-C8-C9 -73°,0.22
5,C1-C2-C4-C5 -175°; C2-C4-C5-N6 -100°; C4-C5-N6-H26 174°; C1-C2-C8-C9 -59°,0.38

**CC(C)(CC(N)=O)[C@H]1Cc2nc[nH]c2[C@@H](Cl)C1**

conformer,shape,relative energy (kcal/mol)
1,C1-C2-C4-C5 -172°; C2-C4-C5-N6 -96°; C4-C5-N6-H26 -1°; C1-C2-C8-C9 -68°,0.00
2,C1-C2-C4-C5 172°; C2-C4-C5-N6 -156°; C4-C5-N6-H26 7°; C1-C2-C8-C9 -74°,0.70
3,C1-C2-C4-C5 -171°; C2-C4-C5-N6 114°; C4-C5-N6-H26 172°; C1-C2-C8-C9 -70°,1.06
4,C1-C2-C4-C5 50°; C2-C4-C5-N6 -109°; C4-C5-N6-H26 1°; C1-C2-C8-C9 47°,1.38